# Calculated reaction enthalpies from bond strengths (isolated molecules, 298.15 K, bond dissociation enthalpies in kJ/mol, from a machine-learned potential, ±2 kJ/mol)

O=C(O)c1ccc2nc(O)[nH]c2c1 + Cl (hydrogen chloride) -> O=C(O)c1ccc2nc(O)[nH]c2c1Cl + [H][H] (hydrogen); broken C-H in O=C(O)c1ccc2nc(O)[nH]c2c1 481.1, Cl-H in Cl (hydrogen chloride) 431.1; formed C-Cl in O=C(O)c1ccc2nc(O)[nH]c2c1Cl 395.1, H-H in [H][H] (hydrogen) 435.4; ΔH 912.2 - 830.5 = 81.7 kJ/mol